# Computed bonds broken and formed (isolated molecules, 298.15 K, bond dissociation enthalpies in kJ/mol, machine-learned potential, ±2 kJ/mol)

CC(C)CC(C=O)P(C)C + O → CP(C)C(C=O)CO + CCC: ΔH 51.0 kJ/mol
  broken: C-C in CC(C)CC(C=O)P(C)C 357.7, O-H in O 496.4
  formed: C-O in CP(C)C(C=O)CO 391.3, C-H in CCC 411.8

CC(C=O)B(O)O + N → CC(B(O)O)C(N)=O + [H][H]: ΔH -30.0 kJ/mol
  broken: C-H in CC(C=O)B(O)O 376.3, N-H in N 448.6
  formed: C-N in CC(B(O)O)C(N)=O 419.5, H-H in [H][H] 435.4

CC(C=O)C(C)(C)C + ClCl → Cl + CC(C=O)C(C)(C)CCl: ΔH -121.9 kJ/mol
  broken: H-C in CC(C=O)C(C)(C)C 426.6, Cl-Cl in ClCl 242.0
  formed: H-Cl in Cl 431.1, C-Cl in CC(C=O)C(C)(C)CCl 359.4

CC(C=O)CBr + BrBr → CBr + O=CC(Br)CBr: ΔH -12.5 kJ/mol
  broken: C-C in CC(C=O)CBr 335.4, Br-Br in BrBr 192.5
  formed: C-Br in CBr 293.5, C-Br in O=CC(Br)CBr 246.9

CC(C=O)CC#N + C → CC#N + CC(C)C=O: ΔH 7.2 kJ/mol
  broken: C-C in CC(C=O)CC#N 507.2, C-H in C 438.0
  formed: C-C in CC#N 511.7, C-H in CC(C)C=O 426.3

CC(C=O)CCC#N + O → N#CCCO + CCC=O: ΔH 56.6 kJ/mol
  broken: C-C in CC(C=O)CCC#N 337.5, O-H in O 496.4
  formed: C-O in N#CCCO 400.0, C-H in CCC=O 377.3

CC(C=O)CCC(=O)O + O → O=C(O)O + CCC(C)C=O: ΔH -3.2 kJ/mol
  broken: C-C in CC(C=O)CCC(=O)O 390.5, O-H in O 496.4
  formed: C-O in O=C(O)O 465.2, C-H in CCC(C)C=O 424.9